**Molecules in contact (calculated, gas phase, best geometry found, against the relaxed molecules far apart, from a machine-learned potential, ±0.4 kJ/mol)**

pair	energy gained on contact (kJ/mol)	closest contact
C=CC(Cl)Cl with CF	15.4	H···F 2.35 Å
C#C with NO	16.8	H···H 2.30 Å
C[S@@](=O)[C@@H]1C=N1 with CC#N	28.6	O···H 2.30 Å